Binding of pairs of molecules (computed, gas phase, best geometry found, against the relaxed molecules far apart, ±0.4 kJ/mol)

pair	energy gained on contact (kJ/mol)	closest contact
O=CC[C@@H](O)[SiH3] with O	9	H···O 1.92 Å
NC(=O)/C=C/Br with S	23	O···H 2.15 Å
NC(=O)CC=S with CO	44	O···H 1.89 Å
N#C[C@@H]1CC1=O with COC=O	29	H···O 2.32 Å